Computed geometry (isolated molecules, Å, at the energy minimum)

N#Cc1ccc(/C=N\COC(F)(F)F)cc1, C10H7F3N2O

Rotational constants (GHz): 1.232, 0.213, 0.202

23
C10H7F3N2O
C 4.16 -0.84 1.24
F -3.39 -1.46 1.30
H -1.81 -1.11 -1.81
N -1.73 0.89 -1.26
F -5.17 -0.53 0.51
H 1.19 2.58 0.50
H 2.46 -2.11 -0.36
H -1.50 -0.86 -0.07
C -3.85 -0.48 0.50
C -0.58 1.38 -1.03
H -0.48 2.45 -1.25
C 0.64 0.75 -0.47
H 3.24 1.65 1.53
C 1.46 1.55 0.33
C 2.16 -1.09 -0.16
O -3.43 -0.63 -0.76
F -3.46 0.66 1.06
N 5.12 -1.28 1.70
C 2.61 1.03 0.90
C 1.01 -0.57 -0.72
C 2.96 -0.30 0.66
H 0.42 -1.19 -1.38
C -2.02 -0.48 -0.95

Cc1cncc(S(=O)(=O)C[C@H](O)S(=O)(=O)Nc2nnsn2)n1, C8H10N6O5S3

Rotational constants (GHz): 0.328, 0.187, 0.173

32
C8H10N6O5S3
O -1.98 0.93 0.26
N -0.37 4.25 -1.41
H 0.74 0.81 -0.35
C -0.49 -0.62 1.76
N -0.79 2.26 -2.77
H -1.02 -2.30 -0.37
H 2.79 1.58 1.45
N 0.61 0.93 -1.36
O -3.03 -0.94 1.54
H -1.46 -1.85 3.23
S -1.21 3.83 -2.76
O -1.70 -1.79 -2.96
C -1.74 -1.53 -0.64
N 0.62 -0.00 1.35
H -2.72 -1.98 -0.75
C 0.01 2.11 -1.74
C 1.71 -0.14 2.10
O 1.15 -1.43 -1.34
C 1.64 -0.91 3.27
S -1.95 -0.42 0.76
H 2.53 -1.02 3.89
O 0.61 -0.33 -3.51
C -0.54 -1.37 2.92
H 3.76 0.41 2.36
S 0.40 -0.50 -2.12
N 0.26 3.21 -0.95
C -1.38 -0.87 -1.96
C 2.96 0.52 1.63
H 3.28 0.07 0.69
N 0.54 -1.51 3.69
H -1.34 -1.46 -3.79
H -1.89 0.09 -2.08

C[C@H](O)[C@H](O)CC1CCC1, C8H16O2

Rotational constants (GHz): 3.096, 0.596, 0.567

26
C8H16O2
H 1.79 3.52 -0.98
H 0.40 1.09 -2.23
C -0.46 0.23 0.22
H 1.27 1.42 0.68
H -2.12 -3.26 1.54
C 0.27 -1.10 0.23
C 1.07 1.52 -1.49
O 1.16 -1.11 1.33
C 0.89 3.05 -1.37
H 1.45 -2.02 1.43
C -0.66 -2.31 0.30
H 0.84 -1.19 -0.71
H 0.57 -3.62 -0.47
H -2.28 -1.50 1.47
C -0.14 2.79 -0.26
H 2.08 1.13 -1.66
H -0.15 3.47 0.60
H -1.27 -2.33 -0.61
H -1.25 0.20 -0.54
H -0.94 0.37 1.19
H 0.56 3.58 -2.26
O 0.14 -3.49 0.37
C 0.47 1.39 -0.07
H -1.15 2.72 -0.66
C -1.57 -2.33 1.51
H -0.98 -2.24 2.42

O=C(OC1CCNCC1)[C@H]1SCCc2nonc21, C11H15N3O3S

Rotational constants (GHz): 0.853, 0.194, 0.172

33
C11H15N3O3S
C 0.07 -3.88 1.41
N -0.20 -3.49 2.79
C 0.84 -2.76 0.72
C 0.20 0.61 -0.30
C -1.06 -2.31 2.85
N 0.88 3.71 0.29
N -0.23 4.95 -1.24
O 0.85 -0.43 0.21
C 0.01 3.78 -1.75
H -1.28 -2.09 3.90
S 1.31 1.18 -2.71
H -1.08 1.35 -2.70
O -1.00 0.76 -0.31
H 0.66 -4.79 1.41
H -0.63 -4.26 3.28
H -0.88 -1.57 0.18
H 1.79 -2.61 1.23
C -0.34 -1.13 2.21
H -2.02 -2.47 2.33
C 0.71 3.00 -0.79
H -0.36 1.53 -4.30
C 0.03 -1.48 0.78
H 0.32 3.82 -3.84
O 0.31 4.92 0.03
C -0.36 3.35 -3.13
C -0.28 1.84 -3.26
H -0.86 -4.07 0.85
H 2.16 1.45 -0.51
H 0.58 -0.92 2.77
H 1.04 -3.02 -0.32
H -1.37 3.70 -3.36
H -0.97 -0.24 2.23
C 1.17 1.59 -0.94

O=C[C@]1(C(=O)O)CCC[C@]2(Nc3cc[nH]n3)OCC[C@H]12, C13H17N3O4

Rotational constants (GHz): 0.544, 0.300, 0.269

37
C13H17N3O4
C 2.03 2.34 -3.16
C 1.75 0.55 2.03
C -2.58 0.47 1.62
C -2.18 -0.02 -0.73
H 1.31 -1.18 -1.69
O -3.22 -0.01 2.52
N 1.36 1.94 -1.04
C 0.26 0.35 2.31
O -2.72 -0.80 -1.47
H -2.80 -2.16 0.72
H 1.96 1.60 1.80
C 0.84 -0.63 0.22
H -0.21 1.22 0.43
O -2.01 1.28 -1.05
N 0.90 -0.40 -1.20
C 1.33 0.81 -1.74
H -0.17 1.19 2.85
O 2.05 -0.24 0.87
H 0.09 -0.56 2.88
H 2.39 0.22 2.84
H -0.85 -3.67 0.38
C -1.69 -0.33 0.68
H 2.38 2.95 -3.97
H 0.85 -2.30 1.52
H -2.57 1.56 1.45
H -0.98 -2.51 -0.92
H -2.36 1.38 -1.95
C -0.26 0.23 0.88
H 1.40 -2.66 -0.10
C 1.74 1.00 -3.08
H 1.90 3.81 -1.64
C 0.63 -2.12 0.46
H -1.64 -1.99 2.02
C -1.79 -1.83 0.95
H 1.81 0.27 -3.86
C -0.77 -2.61 0.14
N 1.79 2.86 -1.94